**Proton affinities, calculated (gas phase, 298.15 K, from a machine-learned potential, ±0.6 kcal/mol)**

NC(=O)c1[nH]c2ccc(O)c(OB(O)O)c2c1N:

| ion formed | atom | proton affinity (kcal/mol) |
| --- | --- | --- |
| NC(=O)c1[nH]c2ccc(O)c(OB(O)O)c2c1[NH3+] | N | 220.8 |
| NC(=[OH+])c1[nH]c2ccc(O)c(OB(O)O)c2c1N | O | 215.6 |
| NC(=O)c1[nH]c2ccc([OH2+])c(OB(O)O)c2c1N | O | 187.3 |
| NC(=O)c1[nH]c2ccc(O)c([OH+]B(O)O)c2c1N | O | 180.4 |
| NC(=O)c1[nH]c2ccc(O)c(OB(O)[OH2+])c2c1N | O | 176.4 |

OCC(COC(F)(F)F)c1ccc(F)cc1:

| ion formed | atom | proton affinity (kcal/mol) |
| --- | --- | --- |
| [OH2+]CC(COC(F)(F)F)c1ccc(F)cc1 | O | 194.5 |

CC(=O)Oc1cccc(C(F)(F)F)n1:

| ion formed | atom | proton affinity (kcal/mol) |
| --- | --- | --- |
| CC(=O)Oc1cccc(C(F)(F)F)[nH+]1 | N | 215.4 |

C=COC(C=CCC#N)C(C)=O:

| ion formed | atom | proton affinity (kcal/mol) |
| --- | --- | --- |
| C=COC(C=CCC#N)C(C)=[OH+] | O | 199.6 |
| C=C[OH+]C(C=CCC#N)C(C)=O | O | 194.2 |
| C=COC(C=CCC#[NH+])C(C)=O | N | 190.0 |